Conformers (computed, isolated molecules, atoms numbered as in the SMILES, hydrogens last, ±0.004 eV)

O=C(N1C[C@@H]1Cl)N1CC[C@H]1S[C@@H](c1ncn[nH]1)[N+](=O)[O-]

| conformer | shape | relative energy (eV) |
| --- | --- | --- |
| 1 | O1-C2-N3-C4 37°; O1-C2-N7-C8 155°; C9-C10-S11-C12 -113°; C10-S11-C12-C13 -59°; S11-C12-C13-N14 176°; hydrogen bond N17-H···O1 1.83 Å | 0.000 |
| 2 | O1-C2-N3-C4 40°; O1-C2-N7-C8 144°; C9-C10-S11-C12 172°; C10-S11-C12-C13 -61°; S11-C12-C13-N14 -90°; hydrogen bond N17-H···O1 1.93 Å | 0.063 |
| 3 | O1-C2-N3-C4 42°; O1-C2-N7-C8 157°; C9-C10-S11-C12 59°; C10-S11-C12-C13 87°; S11-C12-C13-N14 -171° | 0.072 |
| 4 | O1-C2-N3-C4 34°; O1-C2-N7-C8 156°; C9-C10-S11-C12 -169°; C10-S11-C12-C13 86°; S11-C12-C13-N14 -88°; hydrogen bond N17-H···O19 2.20 Å | 0.147 |
| 5 | O1-C2-N3-C4 -64°; O1-C2-N7-C8 -15°; C9-C10-S11-C12 -157°; C10-S11-C12-C13 80°; S11-C12-C13-N14 -92°; hydrogen bond N17-H···O20 2.24 Å | 0.182 |

O=C(N1CCCCC1)N(c1ccccc1)C(F)(F)F

| conformer | shape | relative energy (eV) |
| --- | --- | --- |
| 1 | O1-C2-N3-C4 -11°; O1-C2-N9-C10 114°; C2-N9-C10-C11 139°; C2-N9-C16-F17 -50° | 0.000 |
| 2 | O1-C2-N3-C4 2°; O1-C2-N9-C10 -117°; C2-N9-C10-C11 37°; C2-N9-C16-F17 168° | 0.031 |
| 3 | O1-C2-N3-C4 166°; O1-C2-N9-C10 121°; C2-N9-C10-C11 140°; C2-N9-C16-F17 72° | 0.186 |